Calculated positions (Å), a relaxed molecule. Atoms in the order of the SMILES, hydrogens last

**CC(C)C(=N)CCC#N**

Bonds of each atom but hydrogen, with their lengths:
C1: C2 1.526, H10 1.089, H11 1.090, H12 1.090
C2: C1 1.526, C3 1.529, C4 1.515, H13 1.093
C3: C2 1.529, H14 1.089, H15 1.090, H16 1.090
C4: C2 1.515, N5 1.275, C6 1.508
N5: C4 1.275, H17 1.020
C6: C4 1.508, C7 1.525, H18 1.091, H19 1.093
C7: C6 1.525, C8 1.462, H20 1.088, H21 1.088
C8: C7 1.462, N9 1.156
N9: C8 1.156

Double bond: C4=N5
Triple bond: C8#N9

21
CC(C)C(=N)CCC#N
C -2.069 0.749 0.189
C -1.070 0.453 -0.926
C -1.332 -0.923 -1.539
C 0.368 0.557 -0.460
N 1.280 1.201 -1.075
C 0.739 -0.173 0.806
C 2.246 -0.202 1.041
C 2.567 -0.923 2.272
N 2.790 -1.499 3.249
H -3.083 0.733 -0.208
H -1.893 1.728 0.635
H -2.013 0.000 0.979
H -1.193 1.204 -1.711
H -0.631 -1.137 -2.345
H -1.244 -1.711 -0.791
H -2.343 -0.964 -1.944
H 0.896 1.656 -1.903
H 0.345 -1.190 0.772
H 0.243 0.312 1.650
H 2.751 -0.681 0.205
H 2.640 0.810 1.102